# Heats of reaction (computed, isolated molecules, 298.15 K, ±3 kJ/mol)

{"reaction": "CSc1nc(O)cs1 + chlorine (ClCl) ⇌ Oc1csc(SCCl)n1 + hydrogen chloride (Cl)", "heat_of_reaction_kj_per_mol": -106.0}
{"reaction": "CSc1nc(O)cs1 + nitric acid (O[N+](=O)[O-]) ⇌ CSc1nc(O)c([N+](=O)[O-])s1 + water (O)", "heat_of_reaction_kj_per_mol": -126.7}